**Geometry and vibrations, computed (isolated molecules, Å, at the energy minimum)**

C[C@@H](C[C@@]1(C(=O)O)CCCO1)OC(F)(F)NP(C)C, C11H20F2NO4P:

39
C[C@@H](C[C@@]1(C(=O)O)CCCO1)OC(F)(F)NP(C)C C11H20F2NO4P
C -1.648 -0.718 2.640
C -1.256 -0.053 1.337
C -1.263 1.460 1.443
C -0.754 2.163 0.194
C 0.766 2.003 0.039
O 1.330 1.589 -0.945
O 1.424 2.436 1.121
C -1.461 1.784 -1.102
C -1.314 3.047 -1.965
C -0.918 4.138 -0.955
O -1.028 3.550 0.344
O 0.100 -0.404 0.975
C 0.317 -1.510 0.222
F -0.640 -1.595 -0.770
F 0.120 -2.650 0.938
N 1.614 -1.463 -0.285
P 2.498 -2.720 -1.055
C 1.218 -3.706 -1.919
C 2.849 -3.861 0.331
H -0.944 -0.443 3.423
H -2.643 -0.386 2.934
H -1.656 -1.800 2.540
H -1.917 -0.370 0.532
H -2.288 1.797 1.603
H -0.670 1.776 2.301
H 2.364 2.318 0.937
H -1.036 0.900 -1.568
H -2.508 1.594 -0.870
H -0.536 2.916 -2.713
H -2.242 3.289 -2.477
H -1.572 5.006 -0.965
H 0.109 4.473 -1.119
H 1.829 -0.535 -0.626
H 0.784 -3.119 -2.726
H 0.425 -4.046 -1.254
H 1.712 -4.575 -2.354
H 3.485 -3.356 1.057
H 1.949 -4.220 0.826
H 3.401 -4.711 -0.071

Frequencies (harmonic, cm-1): 26, 30, 51, 56, 74, 79, 85, 104, 128, 144, 160, 173, 201, 219, 232, 234, 248, 250, 262, 282, 296, 326, 360, 379, 422, 451, 477, 505, 549, 555, 571, 598, 608, 670, 686, 708, 719, 734, 743, 793, 798, 814, 829, 834, 884, 890, 913, 930, 939, 944, 970, 979, 1007, 1013, 1045, 1048, 1087, 1103, 1135, 1162, 1174, 1188, 1195, 1230, 1238, 1268, 1271, 1296, 1305, 1318, 1319, 1333, 1335, 1354, 1384, 1395, 1403, 1415, 1422, 1461, 1470, 1475, 1479, 1483, 1486, 1488, 1498, 1509, 1510, 1536, 1788, 3028, 3036, 3038, 3048, 3061, 3068, 3086, 3096, 3116, 3118, 3122, 3124, 3129, 3137, 3138, 3144, 3148, 3151, 3560, 3767
Zero-point energy: 835.3 kJ/mol
Entropy at 298.15 K (vibrations below 60 cm^-1 counted as 60): 628.7 J/(mol K)
Rotational constants (GHz): 0.615, 0.214, 0.195

CC(=O)Nc1ncc2cc(C(N)=O)cc([N+](=O)[O-])c2n1, C11H9N5O4:

29
CC(=O)Nc1ncc2cc(C(N)=O)cc([N+](=O)[O-])c2n1 C11H9N5O4
C -3.898 -1.259 -0.687
C -4.303 0.164 -0.910
O -5.439 0.504 -1.154
N -3.336 1.176 -0.841
C -1.988 1.145 -0.601
N -1.417 2.390 -0.715
C -0.137 2.454 -0.483
C 0.649 1.319 -0.148
C 2.024 1.388 0.122
C 2.719 0.255 0.482
C 4.181 0.398 0.773
N 4.767 -0.634 1.442
O 4.802 1.376 0.406
C 2.040 -0.978 0.544
C 0.705 -1.052 0.244
N 0.078 -2.374 0.269
O 0.361 -3.100 1.214
O -0.653 -2.671 -0.660
C -0.052 0.095 -0.089
N -1.387 0.022 -0.297
H -4.779 -1.872 -0.842
H -3.095 -1.551 -1.359
H -3.514 -1.391 0.322
H -3.704 2.094 -1.038
H 0.332 3.429 -0.556
H 2.555 2.329 0.058
H 4.217 -1.277 1.981
H 5.718 -0.486 1.730
H 2.555 -1.896 0.792

Frequencies (harmonic, cm-1): 31, 46, 50, 54, 93, 96, 110, 139, 176, 189, 196, 214, 290, 304, 331, 342, 370, 392, 414, 426, 449, 504, 516, 534, 567, 572, 587, 609, 641, 683, 711, 712, 741, 767, 781, 800, 827, 852, 889, 932, 938, 945, 994, 1008, 1036, 1056, 1063, 1100, 1137, 1203, 1247, 1267, 1302, 1338, 1349, 1392, 1398, 1415, 1426, 1429, 1457, 1469, 1481, 1531, 1553, 1592, 1612, 1633, 1652, 1680, 1764, 1775, 3070, 3145, 3161, 3180, 3195, 3207, 3598, 3600, 3728
Zero-point energy: 544.7 kJ/mol
Entropy at 298.15 K (vibrations below 60 cm^-1 counted as 60): 561.8 J/(mol K)
Rotational constants (GHz): 0.680, 0.202, 0.158

NC(=O)c1nc(C(F)F)c2c(F)ccc(C#Cc3cccs3)c2n1, C16H8F3N3OS:

32
NC(=O)c1nc(C(F)F)c2c(F)ccc(C#Cc3cccs3)c2n1 C16H8F3N3OS
N -0.540 1.309 -3.008
C -0.565 2.452 -2.288
O -0.769 3.556 -2.744
C -0.315 2.230 -0.808
N -0.321 3.337 -0.028
C -0.096 3.169 1.251
C -0.132 4.474 2.019
F -1.095 4.444 2.969
F 1.054 4.708 2.628
C 0.147 1.884 1.823
C 0.407 1.588 3.180
F 0.442 2.572 4.073
C 0.628 0.309 3.612
C 0.591 -0.754 2.697
C 0.339 -0.537 1.356
C 0.292 -1.613 0.427
C 0.237 -2.537 -0.354
C 0.170 -3.611 -1.269
C -0.569 -3.688 -2.427
C -0.400 -4.922 -3.100
C 0.461 -5.760 -2.446
S 1.070 -5.059 -1.013
C 0.120 0.798 0.911
N -0.113 1.001 -0.411
H -0.643 1.370 -4.003
H -0.310 0.442 -2.556
H -0.341 5.284 1.326
H 0.823 0.137 4.659
H 0.759 -1.762 3.045
H -1.208 -2.887 -2.761
H -0.893 -5.179 -4.024
H 0.768 -6.751 -2.735

Frequencies (harmonic, cm-1): 13, 21, 24, 40, 49, 83, 96, 104, 125, 148, 160, 169, 220, 235, 246, 272, 288, 308, 341, 345, 370, 404, 442, 474, 475, 501, 516, 521, 555, 572, 574, 579, 606, 628, 632, 663, 669, 701, 713, 727, 744, 761, 778, 810, 846, 852, 860, 870, 901, 920, 955, 968, 1060, 1063, 1096, 1101, 1118, 1124, 1146, 1165, 1228, 1244, 1265, 1290, 1304, 1343, 1372, 1387, 1392, 1398, 1408, 1440, 1465, 1509, 1529, 1561, 1601, 1605, 1630, 1648, 1786, 2273, 3137, 3207, 3220, 3222, 3232, 3255, 3597, 3744
Zero-point energy: 556.5 kJ/mol
Entropy at 298.15 K (vibrations below 60 cm^-1 counted as 60): 624.4 J/(mol K)
Rotational constants (GHz): 0.389, 0.109, 0.087

C=C[C@]1(CO)CC[C@H](N(C)P(C)C)CC1, C12H24NOP:

39
C=C[C@]1(CO)CC[C@H](N(C)P(C)C)CC1 C12H24NOP
C -2.521 2.007 -0.860
C -2.270 0.851 -1.476
C -2.204 -0.516 -0.841
C -3.567 -1.183 -1.083
O -4.641 -0.511 -0.458
C -1.902 -0.479 0.659
C -0.483 -0.005 0.958
C 0.557 -0.862 0.235
N 1.943 -0.490 0.538
C 2.423 -1.053 1.789
P 2.476 1.049 0.026
C 2.611 2.038 1.574
C 4.262 0.738 -0.235
C 0.278 -0.865 -1.263
C -1.136 -1.360 -1.547
H -2.599 2.928 -1.420
H -2.631 2.073 0.214
H -2.159 0.858 -2.557
H -3.553 -2.188 -0.661
H -3.736 -1.271 -2.163
H -4.602 0.408 -0.740
H -2.638 0.132 1.180
H -2.028 -1.497 1.045
H -0.304 -0.029 2.036
H -0.357 1.031 0.629
H 0.446 -1.895 0.587
H 2.309 -2.138 1.767
H 3.480 -0.834 1.920
H 1.890 -0.673 2.668
H 3.068 2.996 1.326
H 3.219 1.554 2.340
H 1.618 2.234 1.978
H 4.761 0.319 0.640
H 4.387 0.058 -1.076
H 4.743 1.685 -0.483
H 0.405 0.147 -1.655
H 1.013 -1.499 -1.762
H -1.233 -2.397 -1.207
H -1.324 -1.362 -2.624

Frequencies (harmonic, cm-1): 39, 53, 58, 95, 125, 148, 151, 180, 190, 196, 210, 214, 225, 244, 251, 290, 300, 324, 329, 387, 394, 403, 417, 457, 482, 522, 527, 579, 668, 700, 708, 720, 733, 801, 823, 839, 866, 908, 908, 940, 944, 960, 964, 984, 1008, 1026, 1032, 1055, 1067, 1087, 1110, 1128, 1139, 1149, 1170, 1189, 1206, 1228, 1257, 1263, 1299, 1311, 1325, 1329, 1332, 1336, 1360, 1367, 1381, 1385, 1394, 1416, 1426, 1454, 1455, 1464, 1466, 1478, 1480, 1486, 1490, 1499, 1502, 1507, 1514, 1519, 1681, 2984, 2989, 2994, 3010, 3019, 3024, 3026, 3028, 3039, 3059, 3062, 3073, 3084, 3090, 3091, 3108, 3109, 3120, 3120, 3121, 3131, 3149, 3236, 3790
Zero-point energy: 912.0 kJ/mol
Entropy at 298.15 K (vibrations below 60 cm^-1 counted as 60): 557.6 J/(mol K)
Rotational constants (GHz): 1.123, 0.273, 0.262